**Reaction enthalpies from bond strengths, computed (isolated molecules, 298.15 K, bond dissociation enthalpies in kcal/mol, machine-learned potential, ±0.6 kcal/mol)**

CC(C)c1cccc(C=CCO)c1 + C -> CCO + C=Cc1cccc(C(C)C)c1; broken C-C in CC(C)c1cccc(C=CCO)c1 97.8, C-H in C 104.7; formed C-C in CCO 87.0, C-H in C=Cc1cccc(C(C)C)c1 110.9; ΔH 202.5 - 197.9 = 4.6 kcal/mol